# Enthalpies of isomers (calculated, gas phase, 298.15 K)

## C11H16ClN2OP (±1.1 kJ/mol)

isomer: enthalpy above the lowest of these (kJ/mol)
- C[P@](CCl)N1CC[C@@H](/N=C\c2ccoc2)C1: 20.8
- C[P@](CCl)N1CC[C@H](/N=C\c2ccoc2)C1: 16.2
- C[P@](CCl)N1CC[C@@H](/N=C/c2ccoc2)C1: 4.1
- C[P@](CCl)N1CC[C@H](/N=C/c2ccoc2)C1: 0.0

## C14H19N5OS (±4 kJ/mol)

- C[C@H](C/C=N/c1ncns1)c1nonc1/C=C/C(C)(C)C: 226.1
- CSc1cn[nH]c1C(=O)N[C@H](CCc1ccccc1)NN: 26.0
- CC(=O)[C@]1(Sc2cnc(N(C)C)c3cn[nH]c23)CCCN1: 10.9
- c1cc2cnc(OC[C@H]3N[C@H]4NCNC[C@@H]4CS3)cc2[nH]1: 0.0

## C14H21ClN2O3S (±1.3 kJ/mol)

- Cc1cccc(S(=O)(=O)N(C(C)C)[C@H]2COC[C@@H](Cl)C2)n1: 0.2
- Cc1cccc(S(=O)(=O)N(C(C)C)[C@H]2COC[C@H](Cl)C2)n1: 0.0

## C6H9BO5 (±0.9 kJ/mol)

- O=C(O)CCC(=O)/C=C/B(O)O: 21.1
- O=C(O)CCC(=O)/C=C\B(O)O: 0.0

## C4H8FNO2S (±1.7 kJ/mol)

- C=CCNS(=O)(=O)CF: 167.1
- C=CCS(=O)(=O)NCF: 117.2
- CS[C@H](N)C(=O)OCF: 37.3
- CSCOC(=O)[C@H](N)F: 35.7
- CSCNC(=O)OCF: 0.0

## C4H3FN2O (±1.5 kJ/mol)

- O=Cc1cc(F)[nH]n1: 70.0
- O=Cc1c[nH]c(F)n1: 4.2
- O=Cc1nc(F)c[nH]1: 0.0